## (AgI)5 clusters by shape (from a machine-learned potential, ±1.7 kJ/mol), calculated

{"shape": "flat ring", "neighbours per atom": "2.0", "length × width × height (Å)": "8.3 × 8.0 × 0.1", "energy above the lowest (kJ/mol)": "43"}
{"shape": "irregular", "neighbours per atom": "2.8", "length × width × height (Å)": "4.7 × 4.6 × 4.3", "energy above the lowest (kJ/mol)": "0"}

Lowest (Å):
10
Ag5I5
I       1.564      0.764      2.757
Ag     -2.321      0.496     -1.106
Ag     -0.679     -0.634      1.469
I      -2.373      1.614      1.268
I      -2.060     -0.687     -3.415
I       0.371     -2.811      0.163
Ag      0.155     -0.812     -1.821
Ag      2.056     -0.541      0.361
I       1.991      1.335     -1.762
Ag      0.282      1.820      0.335


## (MgS)24 clusters by shape (machine-learned potential, ±1.7 kJ/mol)

| shape | neighbours per atom | length × width × height (Å) | energy above the lowest of the shapes tried (kJ/mol) |
| --- | --- | --- | --- |
| stack of 4 rings of 12 atoms | 3.5 | 9.5 × 9.5 × 7.6 | 663 |
| stack of 8 rings of 6 atoms | 3.8 | 17.2 × 5.3 × 4.6 | 161 |
| block of 2 × 4 × 6 atoms | 4.2 | 12.5 × 7.8 × 2.9 | 47 |
| block of 3 × 4 × 4 atoms | 4.3 | 7.9 × 7.9 × 5.4 | 0 |
| stack of 6 rings of 8 atoms | 3.7 | 12.4 × 6.3 × 6.3 | 332 |

Lowest (Å):
Mg (0.23, 0.32, 0.31); S (-0.10, -0.11, 2.58); Mg (0.10, 0.14, 5.10); S (0.04, -0.01, 7.52); S (-0.11, 2.59, -0.12); Mg (0.00, 2.47, 2.46); S (-0.20, 2.56, 4.95); Mg (0.10, 2.41, 7.37); Mg (0.10, 5.12, 0.13); S (-0.19, 4.97, 2.55); Mg (0.00, 5.05, 5.04); S (-0.11, 4.94, 7.62); S (0.05, 7.53, -0.02); Mg (0.10, 7.39, 2.40); S (-0.11, 7.63, 4.92); Mg (0.23, 7.21, 7.20); S (2.52, -0.11, -0.13); Mg (2.51, 0.00, 2.49); S (2.51, -0.15, 4.93); Mg (2.51, 0.11, 7.41); Mg (2.52, 2.50, -0.01); S (2.51, 2.52, 2.51); Mg (2.51, 2.47, 5.04); S (2.51, 2.59, 7.67); S (2.51, 4.94, -0.17); Mg (2.51, 5.06, 2.46); S (2.51, 5.01, 5.00); Mg (2.51, 5.03, 7.51); Mg (2.51, 7.42, 0.10); S (2.51, 7.68, 2.57); Mg (2.51, 7.52, 5.02); S (2.51, 7.64, 7.63); Mg (4.80, 0.32, 0.31); S (5.13, -0.11, 2.58); Mg (4.92, 0.14, 5.11); S (4.98, -0.01, 7.53); S (5.13, 2.59, -0.12); Mg (5.02, 2.48, 2.46); S (5.22, 2.56, 4.96); Mg (4.92, 2.42, 7.37); Mg (4.92, 5.12, 0.13); S (5.22, 4.97, 2.55); Mg (5.02, 5.05, 5.04); S (5.13, 4.94, 7.63); S (4.98, 7.54, -0.02); Mg (4.92, 7.39, 2.40); S (5.13, 7.64, 4.93); Mg (4.79, 7.21, 7.20)


## (TlCl)6 clusters by shape (from a machine-learned potential, ±0.017 eV)

| shape | neighbours per atom | length × width × height (Å) | energy above the lowest (eV) |
| --- | --- | --- | --- |
| flat ring | 2.0 | 10.7 × 9.3 × 0.2 | 2.51 |
| irregular | 2.3 | 6.0 × 3.4 × 3.2 | 0.00 |
| six-sided drum | 3.0 | 6.2 × 5.4 × 2.9 | 0.25 |

Lowest (Å):
Tl -3.263 -0.382 -2.445
Cl 0.200 -2.781 0.270
Cl 2.270 -4.030 -2.944
Cl -0.372 -1.020 -2.991
Tl 3.092 -3.421 -0.298
Tl 2.441 -1.403 -3.998
Tl -0.721 -3.923 -2.340
Cl 3.291 -0.799 -1.360
Tl -2.616 -2.368 1.270
Cl -3.460 -2.996 -1.360
Tl 0.548 0.122 -0.380
Cl -2.447 0.250 0.195